## Conformers (computed, isolated molecules, atoms numbered as in the SMILES, hydrogens last, machine-learned potential, ±0.004 eV)

### C=CCC(=O)/C=C\CC(=O)OC

conformer: shape | relative energy (eV)
1: C1-C2-C3-C4 129°; C2-C3-C4-O5 4°; C3-C4-C6-C7 177°; C6-C7-C8-C9 -175°; C7-C8-C9-O10 -3° | 0.000
2: C1-C2-C3-C4 117°; C2-C3-C4-O5 109°; C3-C4-C6-C7 -178°; C6-C7-C8-C9 177°; C7-C8-C9-O10 -1° | 0.000
3: C1-C2-C3-C4 118°; C2-C3-C4-O5 112°; C3-C4-C6-C7 178°; C6-C7-C8-C9 -64°; C7-C8-C9-O10 -19° | 0.042
4: C1-C2-C3-C4 116°; C2-C3-C4-O5 110°; C3-C4-C6-C7 -178°; C6-C7-C8-C9 65°; C7-C8-C9-O10 18° | 0.043

### C=CCC(=O)/C=C/CC(C)(C)C

1: C1-C2-C3-C4 123°; C2-C3-C4-O5 95°; C3-C4-C6-C7 -1°; C6-C7-C8-C9 -114°; C7-C8-C9-C10 -178° | 0.000
2: C1-C2-C3-C4 128°; C2-C3-C4-O5 6°; C3-C4-C6-C7 -2°; C6-C7-C8-C9 113°; C7-C8-C9-C10 59° | 0.021
3: C1-C2-C3-C4 127°; C2-C3-C4-O5 6°; C3-C4-C6-C7 -1°; C6-C7-C8-C9 -117°; C7-C8-C9-C10 179° | 0.021
4: C1-C2-C3-C4 124°; C2-C3-C4-O5 94°; C3-C4-C6-C7 2°; C6-C7-C8-C9 116°; C7-C8-C9-C10 179° | 0.021
5: C1-C2-C3-C4 116°; C2-C3-C4-O5 108°; C3-C4-C6-C7 -180°; C6-C7-C8-C9 113°; C7-C8-C9-C10 58° | 0.022